Distorted molecules, calculated positions (Å), displacements from the relaxed shape (Å), forces (eV/Å, ±0.009) and work on the way back, half of force times distance (eV). Atoms in the order of the SMILES, hydrogens last

COC(C=O)(Cc1ccc([N+](=O)[O-])cc1)OC

{"atoms": ["C", "O", "C", "C", "O", "C", "C", "C", "C", "C", "N", "O", "O", "C", "C", "O", "C", "H", "H", "H", "H", "H", "H", "H", "H", "H", "H", "H", "H", "H"],
 "positions": [[-0.356, 3.967, -0.44], [0.019, 2.937, 0.467], [-0.097, 1.642, -0.038], [0.662, 1.464, -1.364], [1.801, 1.823, -1.504], [0.525, 0.734, 1.028], [0.589, -0.71, 0.616], [-0.514, -1.553, 0.764], [-0.46, -2.879, 0.364], [0.718, -3.353, -0.192], [0.787, -4.757, -0.617], [-0.211, -5.446, -0.46], [1.836, -5.151, -1.105], [1.834, -2.549, -0.355], [1.759, -1.225, 0.054], [-1.42, 1.308, -0.374], [-2.383, 1.54, 0.642], [-1.344, 3.782, -0.86], [-0.372, 4.886, 0.137], [0.373, 4.061, -1.244], [0.091, 0.974, -2.17], [1.526, 1.122, 1.206], [-0.043, 0.857, 1.95], [-1.428, -1.171, 1.198], [-1.303, -3.542, 0.475], [2.731, -2.961, -0.789], [2.619, -0.58, -0.068], [-2.42, 2.592, 0.922], [-2.182, 0.949, 1.537], [-3.623, 1.148, 0.098]],
 "displacements": [[0.0, 0.0, 0.0], [0.0, 0.0, 0.0], [0.0, 0.0, 0.0], [0.0, 0.0, 0.0], [0.0, 0.0, 0.0], [0.0, 0.0, 0.0], [0.0, 0.0, 0.0], [0.0, 0.0, 0.0], [0.0, 0.0, 0.0], [0.0, 0.0, 0.0], [0.0, 0.0, 0.0], [0.0, 0.0, 0.0], [0.0, 0.0, 0.0], [0.0, 0.0, 0.0], [0.0, 0.0, 0.0], [0.0, 0.0, 0.0], [0.0, 0.0, 0.0], [0.0, 0.0, 0.0], [0.0, 0.0, 0.0], [0.0, 0.0, 0.0], [0.0, 0.0, 0.0], [0.0, 0.0, 0.0], [0.0, 0.0, 0.0], [0.0, 0.0, 0.0], [0.0, 0.0, 0.0], [0.0, 0.0, 0.0], [0.0, 0.0, 0.0], [0.0, 0.0, 0.0], [0.0, 0.0, 0.0], [-0.286, -0.09, -0.126]],
 "forces": [[-0.002, 0.048, 0.017], [-0.002, -0.019, 0.022], [0.072, 0.029, 0.069], [-0.012, -0.02, -0.061], [-0.001, 0.006, 0.022], [-0.028, 0.003, 0.007], [0.027, -0.026, -0.012], [-0.011, 0.057, 0.018], [0.008, -0.038, -0.008], [0.013, 0.005, -0.001], [-0.012, -0.036, -0.017], [0.031, 0.026, 0.0], [-0.024, 0.013, 0.016], [-0.004, -0.009, 0.001], [-0.018, 0.0, 0.002], [-0.419, -0.035, 0.058], [-3.162, -1.088, -1.639], [-0.023, -0.007, -0.013], [0.004, -0.016, -0.009], [0.012, 0.001, -0.011], [-0.002, 0.007, 0.019], [0.012, 0.003, 0.001], [0.006, -0.001, 0.001], [-0.002, -0.005, -0.006], [-0.008, -0.002, 0.001], [0.001, 0.003, 0.0], [0.006, 0.006, 0.0], [-0.25, -0.063, -0.163], [-0.247, -0.128, -0.13], [4.038, 1.286, 1.813]],
 "work": [[0.0], [0.0], [0.0], [0.0], [0.0], [0.0], [0.0], [0.0], [0.0], [0.0], [0.0], [0.0], [0.0], [0.0], [0.0], [0.0], [0.0], [0.0], [0.0], [0.0], [0.0], [0.0], [0.0], [0.0], [0.0], [0.0], [0.0], [0.0], [0.0], [0.75]]}

Sum of the work: 0.750 eV. Energy above the relaxed shape: 1.012 eV

C[Si](C)(C)c1cccc(-c2cccs2)c1

{"atoms": ["C", "Si", "C", "C", "C", "C", "C", "C", "C", "C", "C", "C", "C", "S", "C", "H", "H", "H", "H", "H", "H", "H", "H", "H", "H", "H", "H", "H", "H", "H", "H"],
 "positions": [[2.109, -3.253, 0.951], [0.944, -1.841, 1.381], [-0.744, -2.5, 1.951], [1.663, -0.829, 2.79], [0.647, -0.778, -0.19], [1.358, -0.957, -1.393], [1.121, -0.199, -2.461], [0.171, 0.925, -2.409], [-0.455, 1.166, -1.245], [-1.471, 2.19, -1.172], [-1.464, 3.34, -1.875], [-2.561, 4.244, -1.487], [-3.378, 3.749, -0.423], [-2.734, 2.192, -0.049], [-0.25, 0.3, -0.205], [1.656, -3.913, 0.157], [2.224, -3.884, 1.791], [3.07, -2.925, 0.624], [-0.491, -3.054, 2.86], [-1.072, -3.236, 1.165], [-1.42, -1.762, 2.122], [1.036, 0.039, 2.946], [1.838, -1.29, 3.599], [2.642, -0.345, 2.44], [2.082, -1.829, -1.423], [1.615, -0.373, -3.443], [-0.037, 1.414, -3.281], [-0.704, 3.665, -2.538], [-2.693, 5.237, -1.942], [-4.193, 4.13, -0.023], [-0.759, 0.435, 0.806]],
 "displacements": [[-0.002, -0.007, 0.017], [-0.013, 0.001, 0.021], [-0.06, 0.013, 0.003], [-0.046, -0.053, 0.091], [-0.019, 0.01, -0.027], [0.017, 0.049, -0.025], [0.014, -0.004, 0.015], [-0.022, 0.08, -0.009], [0.038, 0.069, -0.037], [-0.023, -0.017, -0.045], [-0.016, -0.041, -0.038], [-0.034, 0.004, 0.008], [-0.046, 0.045, 0.108], [0.053, 0.033, -0.008], [-0.006, 0.026, -0.097], [-0.036, -0.03, 0.003], [-0.065, -0.014, -0.021], [-0.009, -0.045, 0.035], [0.078, 0.026, -0.013], [0.057, -0.065, -0.035], [-0.028, -0.058, -0.018], [-0.021, -0.024, 0.004], [-0.033, 0.06, -0.014], [-0.027, 0.024, 0.06], [0.029, -0.012, 0.028], [-0.015, 0.009, -0.04], [-0.029, -0.04, -0.01], [-0.018, 0.036, 0.021], [0.0, 0.028, -0.004], [0.023, -0.002, 0.065], [0.009, -0.048, -0.013]],
 "forces": [[-1.693, -0.225, -1.345], [-0.484, 0.239, -0.364], [3.015, -2.895, -1.441], [0.345, 4.354, -7.139], [0.099, 0.655, 0.01], [1.344, -3.001, 1.936], [-1.218, 3.1, -3.039], [3.159, -3.759, 0.206], [-1.459, 0.079, 0.457], [0.116, 0.6, 0.259], [-2.27, 2.419, 0.59], [-0.19, -0.535, 0.836], [6.213, -1.761, -4.477], [-1.19, -0.52, 1.267], [0.086, -1.475, 4.008], [0.47, 0.743, 0.598], [0.259, -0.641, 1.074], [0.685, 0.259, -0.251], [-0.458, 0.01, 0.02], [-0.032, 0.755, 0.857], [-2.067, 1.962, 0.487], [-0.399, 0.142, 0.301], [1.11, -3.554, 6.056], [-1.108, -0.798, 0.39], [-0.82, 1.224, -0.256], [-0.339, 0.049, 0.947], [-0.462, 1.362, -1.952], [0.502, -0.009, -0.593], [0.004, -0.635, 0.278], [-3.512, 1.58, 1.869], [0.29, 0.273, -1.586]],
 "work": [[0.009], [0.001], [0.111], [0.448], [-0.002], [0.086], [0.038], [0.186], [0.033], [0.012], [0.043], [-0.006], [0.424], [0.045], [0.214], [0.019], [0.015], [0.013], [0.018], [0.04], [0.032], [-0.003], [0.167], [-0.017], [0.023], [0.016], [0.011], [0.011], [0.009], [-0.019], [-0.005]]}

Sum of the work: 1.974 eV. Energy above the relaxed shape: 1.886 eV

COC(=O)/C=C/C=C/C=C\Cl

{"atoms": ["C", "O", "C", "O", "C", "C", "C", "C", "C", "C", "Cl", "H", "H", "H", "H", "H", "H", "H", "H", "H"],
 "positions": [[-0.359, -4.641, -1.015], [0.112, -3.309, -1.25], [-0.311, -2.408, -0.346], [-1.026, -2.685, 0.587], [0.215, -1.067, -0.656], [-0.094, -0.02, 0.125], [0.379, 1.321, -0.109], [0.251, 2.41, 0.432], [0.534, 3.702, 0.454], [0.26, 4.777, 1.203], [-0.735, 4.73, 2.609], [-0.021, -4.995, -0.045], [0.062, -5.243, -1.812], [-1.444, -4.667, -1.044], [0.85, -0.967, -1.526], [-0.736, -0.194, 0.982], [1.02, 1.486, -0.969], [-0.581, 2.194, 1.548], [1.172, 3.866, -0.406], [0.643, 5.76, 0.981]],
 "displacements": [[0.0, 0.0, 0.0], [0.0, 0.0, 0.0], [0.0, 0.0, 0.0], [0.0, 0.0, 0.0], [0.0, 0.0, 0.0], [0.0, 0.0, 0.0], [0.0, 0.0, 0.0], [0.192, 0.05, -0.257], [0.0, 0.0, 0.0], [0.0, 0.0, 0.0], [0.0, 0.0, 0.0], [0.0, 0.0, 0.0], [0.0, 0.0, 0.0], [0.0, 0.0, 0.0], [0.0, 0.0, 0.0], [0.0, 0.0, 0.0], [0.0, 0.0, 0.0], [0.0, 0.0, 0.0], [0.0, 0.0, 0.0], [0.0, 0.0, 0.0]],
 "forces": [[0.03, 0.003, -0.009], [-0.006, 0.025, 0.018], [-0.06, -0.064, 0.079], [0.029, 0.013, -0.045], [0.077, 0.206, -0.049], [-0.239, 0.083, 0.374], [2.757, -5.915, -5.881], [-7.687, 1.282, 11.389], [2.636, 4.073, -2.419], [-0.377, -0.449, 0.389], [0.052, -0.006, -0.073], [0.004, 0.002, 0.0], [0.001, 0.005, 0.003], [-0.03, 0.002, 0.0], [-0.009, 0.005, 0.012], [-0.016, 0.063, 0.043], [0.373, -0.986, -0.857], [2.009, 0.593, -2.67], [0.436, 1.155, -0.24], [0.022, -0.091, -0.065]],
 "work": [[0.0], [0.0], [0.0], [0.0], [0.0], [0.0], [0.0], [2.169], [0.0], [0.0], [0.0], [0.0], [0.0], [0.0], [0.0], [0.0], [0.0], [0.0], [0.0], [0.0]]}

Sum of the work: 2.169 eV. Energy above the relaxed shape: 2.625 eV

BrC/C=C/C1CCC1

{"atoms": ["Br", "C", "C", "C", "C", "C", "C", "C", "H", "H", "H", "H", "H", "H", "H", "H", "H", "H", "H"],
 "positions": [[3.808, 2.323, 0.151], [1.813, 2.586, -0.006], [1.36, 1.457, 0.582], [0.357, 0.51, -0.078], [-0.376, -0.488, 0.308], [-1.852, -0.494, -0.01], [-1.717, -2.188, -0.262], [-0.197, -1.792, -0.623], [1.695, 2.871, -0.864], [1.741, 3.494, 0.758], [1.384, 1.332, 1.675], [0.412, 1.003, -1.092], [-0.04, -0.618, 1.4], [-2.084, -0.09, -0.981], [-2.428, -0.261, 0.744], [-2.215, -2.54, -0.98], [-1.751, -2.532, 0.602], [-0.013, -1.552, -1.496], [0.466, -2.377, -0.077]],
 "displacements": [[-0.044, -0.016, -0.057], [-0.099, -0.042, -0.15], [0.172, 0.025, -0.053], [-0.05, -0.171, 0.067], [-0.03, 0.025, -0.003], [0.011, 0.107, -0.01], [-0.035, -0.074, -0.015], [-0.016, 0.05, -0.15], [0.014, 0.016, 0.027], [-0.011, -0.008, -0.008], [0.065, 0.157, -0.005], [0.111, 0.056, 0.102], [0.134, 0.067, 0.026], [0.008, -0.014, -0.054], [0.127, 0.016, -0.03], [0.03, 0.029, 0.077], [0.095, 0.152, -0.064], [-0.041, 0.086, 0.028], [-0.078, 0.183, 0.021]],
 "forces": [[0.798, 0.3, -0.362], [4.018, 2.525, 10.21], [-7.266, -7.767, 1.28], [9.073, 12.392, -2.681], [-2.04, -5.672, 2.293], [2.102, -4.451, -3.263], [5.574, 9.544, -2.536], [-3.949, -1.5, 10.502], [-1.781, 2.475, -9.37], [-0.122, -1.677, -1.829], [0.628, 0.197, -0.476], [-1.076, -1.505, 0.206], [-1.272, -0.779, -1.203], [-0.036, 0.585, 0.018], [-3.355, 1.602, 3.488], [-4.2, -3.036, -5.162], [-0.506, -3.776, 7.328], [1.795, 2.032, -8.332], [1.613, -1.489, -0.11]],
 "work": [[0.01], [1.018], [0.756], [1.376], [0.044], [0.21], [0.432], [0.794], [0.119], [-0.015], [-0.037], [0.091], [0.127], [0.005], [0.253], [0.306], [0.546], [0.066], [0.2]]}

Sum of the work: 6.299 eV. Energy above the relaxed shape: 6.050 eV